Distorted molecules: calculated positions (nm) and forces (kJ/mol/nm, ±9); atoms in the order of the SMILES, hydrogens last

O=C(O)/C=C\[C@@H]1CO1:

Energy above the relaxed shape: 20.6 kJ/mol

atom	x (nm)	y (nm)	z (nm)	Fx (kJ/mol/nm)	Fy (kJ/mol/nm)	Fz (kJ/mol/nm)
O1	0.0601	-0.1350	0.1552	-414	-81	-997
C2	-0.0072	-0.1832	0.0648	1030	-446	2586
O3	-0.0408	-0.3142	0.0704	-745	431	-1580
C4	-0.0645	-0.1157	-0.0479	15	1431	-1215
C5	-0.0353	0.0110	-0.0876	612	-488	1895
C6	0.0564	0.1072	-0.0174	583	-2170	221
C7	0.0214	0.2454	-0.0043	767	1302	1349
O8	0.1132	0.2069	-0.1033	215	-162	-425
H9	-0.0001	-0.3531	0.1460	553	-184	957
H10	-0.1338	-0.1726	-0.1058	-245	-247	-264
H11	-0.0844	0.0512	-0.1717	-471	319	-925
H12	0.1246	0.0623	0.0572	-434	369	-614
H13	-0.0723	0.2789	-0.0368	-1203	433	-609
H14	0.0648	0.3059	0.0774	-263	-510	-378

CN(C)c1cc(-c2ccc(C#N)cc2)n[nH]1:

Energy above the relaxed shape: 246.2 kJ/mol

atom	x (nm)	y (nm)	z (nm)	Fx (kJ/mol/nm)	Fy (kJ/mol/nm)	Fz (kJ/mol/nm)
C1	0.2397	-0.0163	-0.3681	-409	-3993	5374
N2	0.1896	0.0802	-0.2668	-188	-2979	1430
C3	0.1060	0.1733	-0.3302	-291	3473	643
C4	0.1273	0.0161	-0.1447	6748	-1033	-8188
C5	0.0327	0.0556	-0.0731	-7057	4996	3943
C6	0.0157	-0.0389	0.0284	453	-1479	1529
C7	-0.0792	-0.0354	0.1477	6620	-7000	-3493
C8	-0.1478	0.0645	0.1759	-4694	6161	1445
C9	-0.2317	0.0666	0.2862	-2104	471	1260
C10	-0.2374	-0.0419	0.3725	1717	-984	-871
C11	-0.3231	-0.0421	0.4864	-1198	-158	1414
N12	-0.3956	-0.0442	0.5791	1157	54	-1421
C13	-0.1469	-0.1546	0.3431	-1756	2150	16
C14	-0.0733	-0.1503	0.2280	-213	-386	1396
N15	0.1066	-0.1394	0.0160	-703	1218	-1613
N16	0.1715	-0.1045	-0.1060	-1404	-374	3135
H17	0.1662	-0.0950	-0.3972	158	924	-372
H18	0.2872	0.0343	-0.4384	1469	2089	-3405
H19	0.3245	-0.0814	-0.3200	-1254	1160	-612
H20	0.0893	0.2551	-0.2524	-199	-758	-1092
H21	0.0086	0.1436	-0.3703	43	-458	75
H22	0.1638	0.2249	-0.4103	-430	-465	400
H23	-0.0312	0.1519	-0.0835	1395	-1904	63
H24	-0.1515	0.1475	0.1101	66	756	-399
H25	-0.3078	0.1474	0.3014	1087	-601	-155
H26	-0.1477	-0.2366	0.4093	151	-812	542
H27	-0.0059	-0.2324	0.2112	93	46	-532
H28	0.2412	-0.1674	-0.1357	738	-111	-516

C#CCC#Cc1ccc(F)cc1:

Energy above the relaxed shape: 347.4 kJ/mol

atom	x (nm)	y (nm)	z (nm)	Fx (kJ/mol/nm)	Fy (kJ/mol/nm)	Fz (kJ/mol/nm)
C1	-0.3828	-0.0930	0.2853	272	-381	-146
C2	-0.3506	-0.1150	0.1681	-1277	201	5591
C3	-0.3111	-0.1436	0.0381	434	12902	38
C4	-0.1828	-0.0753	0.0043	-3538	-2339	990
C5	-0.0728	-0.0423	-0.0199	3774	1594	-1674
C6	0.0551	0.0095	-0.0603	-927	2940	9173
C7	0.1366	0.0961	0.0597	-1964	-3337	-4163
C8	0.2604	0.1376	0.0250	466	1175	1093
C9	0.3188	0.1194	-0.1049	829	281	1327
F10	0.4514	0.1755	-0.1181	-2958	-1430	-266
C11	0.2503	0.0422	-0.1954	2864	1358	-1981
C12	0.1192	-0.0045	-0.1683	3340	-35	-4203
H13	-0.4056	-0.0826	0.3969	422	-96	-2471
H14	-0.3888	-0.0816	-0.0237	1006	-989	546
H15	-0.3201	-0.2262	0.0050	-676	-10659	-3597
H16	0.0940	0.0918	0.1576	-84	424	281
H17	0.3086	0.1929	0.1073	420	-267	-844
H18	0.3022	0.0303	-0.2992	-1296	-54	1923
H19	0.0762	-0.0481	-0.2506	-1107	-1289	-1616

CC#CCC(=O)O[C@@H](C)C[SiH3]:

Energy above the relaxed shape: 257.7 kJ/mol

atom	x (nm)	y (nm)	z (nm)	Fx (kJ/mol/nm)	Fy (kJ/mol/nm)	Fz (kJ/mol/nm)
C1	-0.3257	0.2321	0.0644	62	-528	548
C2	-0.1835	0.2027	0.0961	-5339	1088	-907
C3	-0.0719	0.1981	0.1282	4443	-144	795
C4	0.0674	0.1835	0.1592	2779	2432	-4367
C5	0.1514	0.0995	0.0473	918	3134	2151
O6	0.2567	0.1376	-0.0025	-1869	-962	504
O7	0.0889	-0.0119	0.0373	-1317	-2735	-391
C8	0.1411	-0.1124	-0.0454	1209	-856	-5287
C9	0.2522	-0.1895	0.0109	627	1053	5298
C10	0.0351	-0.2149	-0.1100	-2174	2911	2763
Si11	-0.1307	-0.1069	-0.1617	3596	239	-709
H12	-0.3909	0.1925	0.1482	704	689	-730
H13	-0.3472	0.1574	-0.0196	-285	1891	428
H14	-0.3397	0.3497	0.0571	-4	-2672	-520
H15	0.1335	0.2777	0.1549	-1575	-730	222
H16	0.0784	0.1479	0.2526	669	-1744	2955
H17	0.1916	-0.0611	-0.1349	-1010	-218	993
H18	0.2872	-0.2712	-0.0398	1258	-1095	-2457
H19	0.3333	-0.1226	0.0603	-1074	-1187	-1214
H20	0.2158	-0.2543	0.0946	-211	856	233
H21	0.0723	-0.2787	-0.1890	232	148	27
H22	-0.0010	-0.2705	-0.0202	307	-336	-799
H23	-0.0696	0.0106	-0.2397	-519	-533	474
H24	-0.2120	-0.0542	-0.0567	-434	22	726
H25	-0.1980	-0.1872	-0.2559	-994	-721	-733